# Computed geometry (gas phase, Å, at the energy minimum)

## C(=C/N1CCC[C@H]2SCC[C@H]2C1)/[C@@H]1SCC[C@H]2CC[C@H]21, C17H27NS2

47
C(=C/N1CCC[C@H]2SCC[C@H]2C1)/[C@@H]1SCC[C@H]2CC[C@H]21
C -1.13 1.54 -0.93
C -1.84 0.43 -0.68
N -1.86 -0.44 0.39
C -1.05 -0.30 1.58
C 0.31 -1.00 1.52
C 0.26 -2.47 1.13
C -0.09 -2.69 -0.34
S 0.54 -4.30 -0.94
C -1.09 -4.98 -1.37
C -2.08 -4.14 -0.58
C -1.59 -2.70 -0.69
C -2.44 -1.75 0.16
C -0.02 2.17 -0.15
S -0.75 3.47 0.93
C 0.73 4.45 1.36
C 2.01 3.63 1.23
C 2.26 3.28 -0.23
C 3.00 1.97 -0.58
C 1.96 1.72 -1.70
C 1.04 2.78 -1.04
H -1.42 2.08 -1.82
H -2.58 0.16 -1.43
H -0.94 0.76 1.80
H -1.62 -0.74 2.40
H 0.96 -0.48 0.80
H 0.78 -0.89 2.50
H 1.24 -2.91 1.31
H -0.44 -3.02 1.77
H 0.40 -1.91 -0.93
H -1.11 -6.03 -1.10
H -1.26 -4.89 -2.44
H -3.10 -4.26 -0.97
H -2.08 -4.45 0.46
H -1.68 -2.39 -1.74
H -2.62 -2.20 1.14
H -3.42 -1.63 -0.32
H 0.46 1.44 0.50
H 0.78 5.33 0.70
H 0.58 4.80 2.38
H 1.91 2.72 1.82
H 2.85 4.19 1.64
H 2.72 4.13 -0.74
H 4.04 2.04 -0.88
H 2.92 1.24 0.23
H 2.32 2.04 -2.67
H 1.55 0.71 -1.79
H 0.57 3.50 -1.72

Rotational constants (GHz): 0.581, 0.155, 0.140

## C(=C/N1CCC[C@H]2SCC[C@H]2C1)/[C@@H]1SCC[C@@H]2CC[C@@H]21, C17H27NS2

47
C(=C/N1CCC[C@H]2SCC[C@H]2C1)/[C@@H]1SCC[C@@H]2CC[C@@H]21
C -0.59 0.85 -1.49
C -1.79 0.31 -1.19
N -2.17 -0.78 -0.44
C -3.59 -0.92 -0.16
C -4.10 -0.09 1.02
C -3.35 -0.33 2.33
C -1.95 0.27 2.35
S -1.40 0.53 4.09
C 0.14 -0.42 3.90
C -0.14 -1.38 2.76
C -0.83 -0.54 1.68
C -1.29 -1.42 0.52
C 0.80 0.44 -1.14
S 1.53 1.82 -0.18
C 3.31 1.63 -0.49
C 3.70 0.20 -0.86
C 3.11 -0.26 -2.18
C 3.45 0.62 -3.41
C 2.02 1.22 -3.37
C 1.61 0.10 -2.38
H -0.64 1.72 -2.14
H -2.65 0.80 -1.63
H -3.78 -1.98 0.04
H -4.14 -0.66 -1.06
H -5.16 -0.32 1.16
H -4.03 0.97 0.77
H -3.31 -1.40 2.57
H -3.92 0.13 3.14
H -2.00 1.25 1.88
H 0.96 0.25 3.66
H 0.35 -0.93 4.84
H 0.78 -1.83 2.38
H -0.80 -2.18 3.09
H -0.10 0.18 1.32
H -0.42 -1.83 0.00
H -1.84 -2.28 0.92
H 0.81 -0.44 -0.50
H 3.62 2.32 -1.27
H 3.80 1.93 0.44
H 4.79 0.14 -0.91
H 3.38 -0.47 -0.06
H 3.34 -1.32 -2.31
H 4.28 1.32 -3.29
H 3.62 0.03 -4.30
H 1.99 2.20 -2.90
H 1.48 1.26 -4.31
H 1.09 -0.70 -2.91

Rotational constants (GHz): 0.494, 0.182, 0.151

## C#C[C@H]1Cc2c1cc(O)c(OC)c2CC(=O)c1ncsn1, C15H12N2O3S

33
C#C[C@H]1Cc2c1cc(O)c(OC)c2CC(=O)c1ncsn1
C -2.41 -1.25 4.44
C -1.51 -0.58 3.99
C -0.43 0.21 3.44
C 0.76 -0.61 2.78
C 0.42 0.12 1.49
C -0.65 0.80 2.05
C -1.48 1.64 1.33
C -1.16 1.77 -0.02
O -1.93 2.55 -0.82
C -0.06 1.09 -0.58
O 0.12 1.26 -1.94
C 1.15 2.20 -2.26
C 0.76 0.23 0.16
C 1.90 -0.53 -0.47
C 1.69 -0.94 -1.91
O 2.48 -0.68 -2.78
C 0.46 -1.75 -2.20
N 0.01 -1.90 -3.48
C -1.06 -2.65 -3.44
S -1.45 -3.15 -1.86
N -0.18 -2.34 -1.21
H -3.20 -1.84 4.84
H -0.08 0.93 4.17
H 0.59 -1.68 2.77
H 1.74 -0.39 3.21
H -2.34 2.15 1.74
H -1.62 2.40 -1.72
H 1.20 2.24 -3.35
H 2.12 1.86 -1.88
H 0.91 3.18 -1.85
H 2.06 -1.44 0.12
H 2.82 0.04 -0.44
H -1.63 -2.93 -4.31

Rotational constants (GHz): 0.395, 0.228, 0.191